# Tautomers, calculated (isolated molecules, 298.15 K, ±0.7 kcal/mol)

tautomer A: tautomer B | ΔH (A to B) (kcal/mol) | ΔG (A to B) (kcal/mol)
- CC(=O)OCC(=O)NCc1ccccc1: C=C(O)OCC(=O)NCc1ccccc1 | 25.4 | 26.1
- CC(=O)OCC(=O)NCc1ccccc1: CC(=O)OC=C(O)NCc1ccccc1 | 25.7 | 25.5
- CC(=O)OCC(=O)NCc1ccccc1: C=C(O)OC=C(O)NCc1ccccc1 | 51.3 | 52.1
- CC(=O)OCC(=O)NCc1ccccc1: CC(=O)OCC(O)=NCc1ccccc1 | 13.2 | 13.5